## Electron affinities of radicals (calculated, isolated molecules, 298.15 K, from a machine-learned potential, ±0.5 kcal/mol)

radical,anion,electron affinity (kcal/mol)
COC(=O)[CH]OC(C)=N,COC(=O)[CH-]OC(C)=N,41.0
COC(=O)[CH]OC(=N)CC1CCC1,COC(=O)[CH-]OC(=N)CC1CCC1,42.0
COC(=O)COC(=N)C[CH]C#N,COC(=O)COC(=N)C[CH-]C#N,42.8
COC(=O)[CH]OC(=N)CCC#N,COC(=O)[CH-]OC(=N)CCC#N,50.6
COC(=O)[CH]C(=N)OCCCl,COC(=O)[CH-]C(=N)OCCCl,62.7
COC(=O)[CH]C(=N)OCCl,COC(=O)[CH-]C(=N)OCCl,63.6